## Enthalpies of isomers (calculated, gas phase, 298.15 K, ±0.4 kcal/mol)

### C13H22N4O3Si

isomer: relative enthalpy (kcal/mol)
COC(=O)[C@]1(N[C@@H](c2cn[nH]n2)[Si](C)(C)C)C[C@H]1C(C)=O: 0.0
COC(=O)[C@]1(N[C@H](c2cn[nH]n2)[Si](C)(C)C)C[C@H]1C(C)=O: 1.0
COC(=O)[C@]1(N[C@@H](c2cn[nH]n2)[Si](C)(C)C)C[C@@H]1C(C)=O: 1.1
COC(=O)[C@]1(N[C@H](c2cn[nH]n2)[Si](C)(C)C)C[C@@H]1C(C)=O: 2.0

### C7H8O3

COC(=O)c1ccc(C)o1: 0.0
CC#CCC(=O)CC(=O)O: 18.2
COC(=O)C1C=COC=C1: 18.5
COCc1cc(=O)cco1: 24.6
C#CC[C@H](C=O)CC(=O)O: 24.6
C#CCC(=O)COC(C)=O: 30.3
C#C[C@H](CC=O)OC(C)=O: 35.5
CC(=O)C[C@H]1C=C1C(=O)O: 36.5
C#C[C@H](O)CC(=O)CC=O: 47.4
C#CC(=O)/C=C/[C@H](O)CO: 57.1
c1coc(C2COOC2)c1: 76.0
COC(=O)C1=C[C@H]1[C@@H]1CO1: 78.2